**Computed tautomers (gas phase, 298.15 K, ±2 kJ/mol)**

{"tautomer_a": "O=C(O)CNc1ccncc1", "tautomer_b": "O=C(O)CN=c1cc[nH]cc1", "delta_h_a_to_b_kj_per_mol": 46.1, "delta_g_a_to_b_kj_per_mol": 47.2, "b_at_equilibrium": "<1"}
{"tautomer_a": "O=C(O)CNc1ccncc1", "tautomer_b": "OC(O)=CN=c1cc[nH]cc1", "delta_h_a_to_b_kj_per_mol": 126.0, "delta_g_a_to_b_kj_per_mol": 125.2, "b_at_equilibrium": "<1"}
{"tautomer_a": "O=C(O)CNc1ccncc1", "tautomer_b": "OC(O)=CNc1ccncc1", "delta_h_a_to_b_kj_per_mol": 92.2, "delta_g_a_to_b_kj_per_mol": 92.3, "b_at_equilibrium": "<1"}
{"tautomer_a": "O=C(O)CNc1ccncc1", "tautomer_b": "OC(O)C=Nc1ccncc1", "delta_h_a_to_b_kj_per_mol": 101.1, "delta_g_a_to_b_kj_per_mol": 100.4, "b_at_equilibrium": "<1"}